# Deprotonation enthalpies, calculated (isolated molecules, 298.15 K, ±0.4 kcal/mol)

## C#CN=CC=C

ion formed: atom, deprotonation enthalpy (kcal/mol)
[C-]#CN=CC=C: C, 371.4

## C#CN=CC=CCOC

[C-]#CN=CC=CCOC: C, 370.3